## Computed bond dissociation enthalpies (isolated molecules, 298.15 K, ±1.8 kJ/mol)

### O=S(=O)(O)CB(O)O

| bond | radicals formed | bond dissociation enthalpy (kJ/mol) |
| --- | --- | --- |
| C-S | O=[S](=O)O + [CH2]B(O)O | 331 |
| O-S | O=[S](=O)CB(O)O + [OH] | 379 |
| C-H | O=S(=O)(O)[CH]B(O)O + [H] | 415 |
| O-H | [O]S(=O)(=O)CB(O)O + [H] | 457 |
| C-B | [CH2]S(=O)(=O)O + O[B]O | 467 |
| O-H | [O]B(O)CS(=O)(=O)O + [H] | 492 |
| B-O | O=S(=O)(O)C[B]O + [OH] | 644 |

### O=S(=O)(O)CBr

| bond | radicals formed | bond dissociation enthalpy (kJ/mol) |
| --- | --- | --- |
| C-Br | [CH2]S(=O)(=O)O + [Br] | 286 |
| C-S | O=[S](=O)O + [CH2]Br | 306 |
| O-S | O=[S](=O)CBr + [OH] | 382 |
| C-H | O=S(=O)(O)[CH]Br + [H] | 416 |
| O-H | [O]S(=O)(=O)CBr + [H] | 460 |